Calculated positions (Å), a relaxed molecule. Atoms in the order of the SMILES, hydrogens last

## Nc1ccc(/C(C[C@@H]2CO2)=N/O)cc1

atom,x (Å),y (Å),z (Å)
N1,0.908,-4.380,0.846
C2,0.710,-3.077,0.393
C3,1.184,-2.682,-0.863
C4,1.045,-1.373,-1.288
C5,0.435,-0.413,-0.474
C6,0.273,0.978,-0.935
C7,0.173,2.112,0.050
C8,-1.248,2.552,0.279
C9,-1.644,3.187,1.532
O10,-1.983,1.821,1.268
N11,0.224,1.162,-2.205
O12,0.089,2.529,-2.519
C13,-0.033,-0.810,0.779
C14,0.098,-2.123,1.206
H15,1.003,-5.066,0.117
H16,0.260,-4.679,1.555
H17,1.672,-3.408,-1.500
H18,1.415,-1.079,-2.260
H19,0.737,2.957,-0.344
H20,0.610,1.817,1.004
H21,-1.819,2.775,-0.614
H22,-2.483,3.869,1.550
H23,-0.898,3.327,2.306
H24,0.084,2.509,-3.479
H25,-0.536,-0.095,1.417
H26,-0.276,-2.412,2.180

Bonds of each atom but hydrogen, with their lengths:
N1: C2 1.394, H15 1.006, H16 1.006
C2: N1 1.394, C3 1.399, C14 1.395
C3: C2 1.399, C4 1.383, H17 1.082
C4: C3 1.383, C5 1.399, H18 1.081
C5: C4 1.399, C6 1.474, C13 1.395
C6: C5 1.474, C7 1.505, N11 1.284
C7: C6 1.505, C8 1.505, H19 1.090, H20 1.090
C8: C7 1.505, C9 1.459, O10 1.433, H21 1.083
C9: C8 1.459, O10 1.432, H22 1.081, H23 1.084
O10: C8 1.433, C9 1.432
N11: C6 1.284, O12 1.409
O12: N11 1.409, H24 0.960
C13: C5 1.395, C14 1.387, H25 1.082
C14: C2 1.395, C13 1.387, H26 1.083

C6=N11 E: C5 and O12 on opposite sides